## Effects of one substituent (computed, isolated molecules, 298.15 K, machine-learned potential, ±0.02 eV)

### Bond dissociation enthalpy

substituent: molecule, product, bond dissociation enthalpy (eV)
- phenyl: NC(CF)Cc1ccccc1, NC([CH]c1ccccc1)CF + [H], 3.871
- ethynyl: C#CCC(N)CF, C#C[CH]C(N)CF + [H], 3.889
- acetamido: CC(=O)NCC(N)CF, CC(=O)N[CH]C(N)CF + [H], 3.994
- methylthio: CSCC(N)CF, CS[CH]C(N)CF + [H], 4.040
- hydroxy: NC(CO)CF, NC([CH]O)CF + [H], 4.061
- cyano: N#CCC(N)CF, N#C[CH]C(N)CF + [H], 4.065
- mercapto: NC(CF)CS, NC([CH]S)CF + [H], 4.094
- carboxy: NC(CF)CC(=O)O, NC([CH]C(=O)O)CF + [H], 4.140
- methoxycarbonyl: COC(=O)CC(N)CF, COC(=O)[CH]C(N)CF + [H], 4.144
- methoxy: COCC(N)CF, CO[CH]C(N)CF + [H], 4.175
- carbamoyl: NC(=O)CC(N)CF, NC(=O)[CH]C(N)CF + [H], 4.186
- nitro: NC(CF)C[N+](=O)[O-], NC([CH][N+](=O)[O-])CF + [H], 4.204
- chloro: NC(CF)CCl, NC([CH]Cl)CF + [H], 4.270
- methyl: CCC(N)CF, C[CH]C(N)CF + [H], 4.294
- bromo: NC(CF)CBr, NC([CH]Br)CF + [H], 4.309
- acetoxy: CC(=O)OCC(N)CF, CC(=O)O[CH]C(N)CF + [H], 4.325
- aminomethyl: NCCC(N)CF, NC[CH]C(N)CF + [H], 4.335
- methylsulfonyl: CS(=O)(=O)CC(N)CF, CS(=O)(=O)[CH]C(N)CF + [H], 4.346
- hydroxymethyl: NC(CF)CCO, NC([CH]CO)CF + [H], 4.392
- H: CC(N)CF, [CH2]C(N)CF + [H], 4.428

substituent: molecule, product, bond dissociation enthalpy (eV)
- methylthio: CSCNC(=O)NCC=O, CSC[N]C(=O)NCC=O + [H], 4.385
- H: CNC(=O)NCC=O, C[N]C(=O)NCC=O + [H], 4.420
- isopropyl: CC(C)CNC(=O)NCC=O, CC(C)C[N]C(=O)NCC=O + [H], 4.427
- amino: NCNC(=O)NCC=O, NC[N]C(=O)NCC=O + [H], 4.432
- methyl: CCNC(=O)NCC=O, CC[N]C(=O)NCC=O + [H], 4.437
- tert-butyl: CC(C)(C)CNC(=O)NCC=O, CC(C)(C)C[N]C(=O)NCC=O + [H], 4.437
- mercapto: O=CCNC(=O)NCS, O=CCNC(=O)[N]CS + [H], 4.445
- ethyl: CCCNC(=O)NCC=O, CCC[N]C(=O)NCC=O + [H], 4.457
- benzyl: O=CCNC(=O)NCCc1ccccc1, O=CCNC(=O)[N]CCc1ccccc1 + [H], 4.481
- carbamoyl: NC(=O)CNC(=O)NCC=O, NC(=O)C[N]C(=O)NCC=O + [H], 4.482
- cyano: N#CCNC(=O)NCC=O, N#CC[N]C(=O)NCC=O + [H], 4.482
- trifluoromethyl: O=CCNC(=O)NCC(F)(F)F, O=CCNC(=O)[N]CC(F)(F)F + [H], 4.495
- carboxy: O=CCNC(=O)NCC(=O)O, O=CCNC(=O)[N]CC(=O)O + [H], 4.514
- bromo: O=CCNC(=O)NCBr, O=CCNC(=O)[N]CBr + [H], 4.532
- acetyl: CC(=O)CNC(=O)NCC=O, CC(=O)C[N]C(=O)NCC=O + [H], 4.541
- methoxy: COCNC(=O)NCC=O, COC[N]C(=O)NCC=O + [H], 4.543
- formyl: O=CCNC(=O)NCC=O, O=CC[N]C(=O)NCC=O + [H], 4.549
- dimethylamino: CN(C)CNC(=O)NCC=O, CN(C)C[N]C(=O)NCC=O + [H], 4.560
- methylsulfonyl: CS(=O)(=O)CNC(=O)NCC=O, CS(=O)(=O)C[N]C(=O)NCC=O + [H], 4.600
- chloro: O=CCNC(=O)NCCl, O=CCNC(=O)[N]CCl + [H], 4.600

### Hydrogenation of the C=O bond with [H][H]

substituent: molecule, product, reaction enthalpy (eV)
- nitro: O=CCC(O)[N+](=O)[O-], O=[N+]([O-])C(O)CCO, -0.885
- trifluoromethoxy: O=CCC(O)OC(F)(F)F, OCCC(O)OC(F)(F)F, -0.844
- phenoxy: O=CCC(O)Oc1ccccc1, OCCC(O)Oc1ccccc1, -0.813
- methylthio: CSC(O)CC=O, CSC(O)CCO, -0.800
- dimethylamino: CN(C)C(O)CC=O, CN(C)C(O)CCO, -0.788
- 2-hydroxyethyl: O=CCC(O)CCO, OCCC(O)CCO, -0.765
- 4-cyanophenyl: N#Cc1ccc(C(O)CC=O)cc1, N#Cc1ccc(C(O)CCO)cc1, -0.752
- 4-methoxyphenyl: COc1ccc(C(O)CC=O)cc1, COc1ccc(C(O)CCO)cc1, -0.750
- 4-methylphenyl: Cc1ccc(C(O)CC=O)cc1, Cc1ccc(C(O)CCO)cc1, -0.750
- propargyl: C#CCC(O)CC=O, C#CCC(O)CCO, -0.748
- 4-nitrophenyl: O=CCC(O)c1ccc([N+](=O)[O-])cc1, O=[N+]([O-])c1ccc(C(O)CCO)cc1, -0.739
- hydroxymethyl: O=CCC(O)CO, OCCC(O)CO, -0.724
- cyclopropyl: O=CCC(O)C1CC1, OCCC(O)C1CC1, -0.721
- methyl: CC(O)CC=O, CC(O)CCO, -0.710
- H: O=CCCO, OCCCO, -0.707
- isopropenyl: C=C(C)C(O)CC=O, C=C(C)C(O)CCO, -0.703
- trimethylsilyl: C[Si](C)(C)C(O)CC=O, C[Si](C)(C)C(O)CCO, -0.695
- dimethylphosphino: CP(C)C(O)CC=O, CP(C)C(O)CCO, -0.691
- allyl: C=CCC(O)CC=O, C=CCC(O)CCO, -0.674
- dihydroxyboryl: O=CCC(O)B(O)O, OCCC(O)B(O)O, -0.620